Calculated geometry (gas phase, Å, at the energy minimum)

**C#C[C@@H]1CC[C@@H]2O[C@H]12, C7H8O**

Rotational constants (GHz): 4.443, 1.680, 1.403

16
C7H8O
C -0.637 1.807 2.544
C -0.353 0.925 1.774
C -0.009 -0.130 0.826
C 1.121 0.260 -0.154
C 0.898 -0.619 -1.393
C -0.594 -0.832 -1.414
O -1.335 0.377 -1.183
C -1.144 -0.530 -0.096
H -0.892 2.586 3.218
H 0.280 -1.025 1.385
H 2.104 0.126 0.293
H 1.005 1.308 -0.415
H 1.268 -0.152 -2.304
H 1.388 -1.589 -1.288
H -1.059 -1.532 -2.094
H -2.042 -0.982 0.301

**C#C[C@@H]1CC[C@@H]2SCS[C@H]12, C8H10S2**

Rotational constants (GHz): 1.885, 0.815, 0.656

20
C8H10S2
C -0.407 0.494 3.502
C -0.312 0.696 2.318
C -0.203 0.941 0.885
C -1.369 0.409 0.046
C -0.845 0.501 -1.392
C 0.703 0.455 -1.294
S 1.497 -0.867 -2.223
C 0.956 -2.112 -1.048
S 1.219 -1.461 0.621
C 1.023 0.307 0.207
H -0.490 0.308 4.544
H -0.126 2.022 0.729
H -2.284 0.975 0.210
H -1.555 -0.627 0.330
H -1.221 -0.303 -2.021
H -1.148 1.440 -1.854
H 1.141 1.381 -1.665
H 1.566 -3.003 -1.173
H -0.092 -2.363 -1.205
H 1.948 0.807 0.483

**C#C[C@@H]1CC[C@H]2SCS[C@@H]12, C8H10S2**

Rotational constants (GHz): 1.815, 0.786, 0.687

20
C8H10S2
C -0.231 -2.810 1.880
C -0.583 -1.749 1.428
C -0.966 -0.458 0.853
C -1.157 -0.559 -0.667
C 0.275 -0.611 -1.213
C 1.159 0.124 -0.174
S 2.032 1.573 -0.794
C 0.531 2.557 -0.823
S -0.347 2.256 0.731
C 0.207 0.535 0.973
H 0.062 -3.745 2.288
H -1.857 -0.087 1.358
H -1.665 0.344 -1.005
H -1.755 -1.420 -0.952
H 0.360 -0.154 -2.197
H 0.609 -1.643 -1.300
H 1.926 -0.541 0.219
H 0.797 3.610 -0.873
H -0.090 2.295 -1.678
H 0.692 0.483 1.944